# Electron affinities of radicals (calculated, gas phase, 298.15 K, from a machine-learned potential, ±0.5 kcal/mol)

radical	anion	electron affinity (kcal/mol)
O=C([CH]Cl)CBr	O=C([CH-]Cl)CBr	56.3
O=C([CH]Br)CCl	O=C([CH-]Br)CCl	58.0
[S]C1CCOC1	[S-]C1CCOC1	53.9
N#C[CH]SSCCCO	N#C[CH-]SSCCCO	62.6
N#CCSSCCC[O]	N#CCSSCCC[O-]	65.9
COC(=O)[CH]CCO	COC(=O)[CH-]CCO	46.0
COC(=O)CCC[O]	COC(=O)CCC[O-]	46.8
COC1[CH]C(=O)N(C)C1	COC1[CH-]C(=O)N(C)C1	41.3
CC1C[C](S)C(=O)O1	CC1C[C-](S)C(=O)O1	40.9
CC1CC([S])C(=O)O1	CC1CC([S-])C(=O)O1	62.1
C=CC[N]CC(N)=O	C=CC[N-]CC(N)=O	35.2
C=CCN[CH]C(N)=O	C=CCN[CH-]C(N)=O	27.1
C=CCNCC([NH])=O	C=CCNCC([NH-])=O	71.5
[S]c1cnc(S)cn1	[S-]c1cnc(S)cn1	67.0
CC(C)C1=N[N]CC1	CC(C)C1=N[N-]CC1	23.9